# Computed conformers of O=C(O)C[C@H]1CC[C@H](c2cccs2)C1 (gas phase, atoms numbered as in the SMILES, hydrogens last, machine-learned potential, ±0.4 kJ/mol)

conformer: shape, energy above the lowest (kJ/mol)
1: O1-C2-O3-H15 0°; O1-C2-C4-C5 -2°; C2-C4-C5-C6 -64°; C7-C8-C9-C10 123°, 0.0
2: O1-C2-O3-H15 -1°; O1-C2-C4-C5 -10°; C2-C4-C5-C6 175°; C7-C8-C9-C10 123°, 0.1
3: O1-C2-O3-H15 -1°; O1-C2-C4-C5 -13°; C2-C4-C5-C6 175°; C7-C8-C9-C10 115°, 1.2
4: O1-C2-O3-H15 -1°; O1-C2-C4-C5 -11°; C2-C4-C5-C6 175°; C7-C8-C9-C10 -90°, 1.7
5: O1-C2-O3-H15 0°; O1-C2-C4-C5 -112°; C2-C4-C5-C6 58°; C7-C8-C9-C10 129°, 2.5